**Proton affinities (calculated, gas phase, 298.15 K, ±2 kJ/mol)**

CC(=O)Nc1cccc(CN)c1

| ion formed | atom | proton affinity (kJ/mol) |
| --- | --- | --- |
| CC(=O)Nc1cccc(C[NH3+])c1 | N | 942 |
| CC(=[OH+])Nc1cccc(CN)c1 | O | 901 |

CC(=O)Nc1cccc(COC(F)(F)F)c1

| ion formed | atom | proton affinity (kJ/mol) |
| --- | --- | --- |
| CC(=[OH+])Nc1cccc(COC(F)(F)F)c1 | O | 892 |
| CC(=O)Nc1cccc(C[OH+]C(F)(F)F)c1 | O | 743 |